Calculated conformers of CC(=O)[C@@H]1[C@@H](/C=C/c2cc(N)cc3ncncc23)CCO[C@@H]1O (isolated molecules, atoms numbered as in the SMILES, hydrogens last, from a machine-learned potential, ±0.1 kcal/mol):

{"conformer": "1", "shape": "C1-C2-C4-C5 -176°; C4-C5-C6-C7 119°; C6-C7-C8-C9 -37°; C9-C10-N11-H32 28°; O21-C22-O23-H42 57°; C2 on C4 equatorial; C6 on C5 equatorial; O23 on C22 axial", "energy_above_the_lowest_kcal_per_mol": 0.00}
{"conformer": "2", "shape": "C1-C2-C4-C5 -178°; C4-C5-C6-C7 111°; C6-C7-C8-C9 34°; C9-C10-N11-H32 -162°; O21-C22-O23-H42 56°; C2 on C4 equatorial; C6 on C5 equatorial; O23 on C22 axial", "energy_above_the_lowest_kcal_per_mol": 0.15}
{"conformer": "3", "shape": "C1-C2-C4-C5 -169°; C4-C5-C6-C7 -112°; C6-C7-C8-C9 -36°; C9-C10-N11-H32 163°; O21-C22-O23-H42 57°; C2 on C4 equatorial; C6 on C5 equatorial; O23 on C22 axial", "energy_above_the_lowest_kcal_per_mol": 0.81}
{"conformer": "4", "shape": "C1-C2-C4-C5 -174°; C4-C5-C6-C7 17°; C6-C7-C8-C9 40°; C9-C10-N11-H32 161°; O21-C22-O23-H42 56°; C2 on C4 equatorial; C6 on C5 equatorial; O23 on C22 axial", "energy_above_the_lowest_kcal_per_mol": 1.10}
{"conformer": "5", "shape": "C1-C2-C4-C5 34°; C4-C5-C6-C7 131°; C6-C7-C8-C9 -34°; C9-C10-N11-H32 163°; O21-C22-O23-H42 60°; C2 on C4 equatorial; C6 on C5 equatorial; O23 on C22 axial", "energy_above_the_lowest_kcal_per_mol": 1.25}